Effects of one substituent (computed, isolated molecules, 298.15 K, ±3 kJ/mol)

**Bond dissociation enthalpy**

| substituent | molecule | product | bond dissociation enthalpy (kJ/mol) |
| --- | --- | --- | --- |
| dimethylphosphino | CP(C)C1=CC(c2ccc(Cl)cc2)C1 | CP(C)C1=[C]C(c2ccc(Cl)cc2)C1 + [H] | 466 |
| phenyl | Clc1ccc(C2C=C(c3ccccc3)C2)cc1 | Clc1ccc(C2[C]=C(c3ccccc3)C2)cc1 + [H] | 467 |
| H | Clc1ccc(C2C=CC2)cc1 | Clc1ccc(C2[C]=CC2)cc1 + [H] | 467 |
| hydroxymethyl | OCC1=CC(c2ccc(Cl)cc2)C1 | OCC1=[C]C(c2ccc(Cl)cc2)C1 + [H] | 468 |
| fluoromethyl | FCC1=CC(c2ccc(Cl)cc2)C1 | FCC1=[C]C(c2ccc(Cl)cc2)C1 + [H] | 468 |
| difluoromethyl | FC(F)C1=CC(c2ccc(Cl)cc2)C1 | FC(F)C1=[C]C(c2ccc(Cl)cc2)C1 + [H] | 469 |
| 2-thienyl | Clc1ccc(C2C=C(c3cccs3)C2)cc1 | Clc1ccc(C2[C]=C(c3cccs3)C2)cc1 + [H] | 470 |
| methoxycarbonyl | COC(=O)C1=CC(c2ccc(Cl)cc2)C1 | COC(=O)C1=[C]C(c2ccc(Cl)cc2)C1 + [H] | 472 |
| 2-furyl | Clc1ccc(C2C=C(c3ccco3)C2)cc1 | Clc1ccc(C2[C]=C(c3ccco3)C2)cc1 + [H] | 473 |
| methylsulfonyl | CS(=O)(=O)C1=CC(c2ccc(Cl)cc2)C1 | CS(=O)(=O)C1=[C]C(c2ccc(Cl)cc2)C1 + [H] | 474 |
| dimethylamino | CN(C)C1=CC(c2ccc(Cl)cc2)C1 | CN(C)C1=[C]C(c2ccc(Cl)cc2)C1 + [H] | 475 |
| acetoxy | CC(=O)OC1=CC(c2ccc(Cl)cc2)C1 | CC(=O)OC1=[C]C(c2ccc(Cl)cc2)C1 + [H] | 482 |

| substituent | molecule | product | bond dissociation enthalpy (kJ/mol) |
| --- | --- | --- | --- |
| bromo | CC(CBr)OC(=O)Cc1ccc(Cl)cc1 | C[C](CBr)OC(=O)Cc1ccc(Cl)cc1 + [H] | 398 |
| trifluoromethyl | CC(CC(F)(F)F)OC(=O)Cc1ccc(Cl)cc1 | C[C](CC(F)(F)F)OC(=O)Cc1ccc(Cl)cc1 + [H] | 411 |
| acetamido | CC(=O)NCC(C)OC(=O)Cc1ccc(Cl)cc1 | C[C](CNC(C)=O)OC(=O)Cc1ccc(Cl)cc1 + [H] | 413 |
| H | CC(C)OC(=O)Cc1ccc(Cl)cc1 | C[C](C)OC(=O)Cc1ccc(Cl)cc1 + [H] | 416 |
| isopropenyl | C=C(C)CC(C)OC(=O)Cc1ccc(Cl)cc1 | C=C(C)C[C](C)OC(=O)Cc1ccc(Cl)cc1 + [H] | 417 |
| dimethylamino | CC(CN(C)C)OC(=O)Cc1ccc(Cl)cc1 | C[C](CN(C)C)OC(=O)Cc1ccc(Cl)cc1 + [H] | 419 |

**Deprotonation enthalpy**

| substituent | molecule | product | deprotonation enthalpy (kJ/mol) |
| --- | --- | --- | --- |
| methylsulfonyl | CS(=O)(=O)C1CCN([N+](=O)[O-])C(=O)C1 | CS(=O)(=O)C1[CH-]C(=O)N([N+](=O)[O-])CC1 | 1411 |
| fluoro | O=C1CC(F)CCN1[N+](=O)[O-] | O=C1[CH-]C(F)CCN1[N+](=O)[O-] | 1439 |
| carbamoyl | NC(=O)C1CCN([N+](=O)[O-])C(=O)C1 | NC(=O)C1[CH-]C(=O)N([N+](=O)[O-])CC1 | 1440 |
| acetamido | CC(=O)NC1CCN([N+](=O)[O-])C(=O)C1 | CC(=O)NC1[CH-]C(=O)N([N+](=O)[O-])CC1 | 1443 |
| acetoxy | CC(=O)OC1CCN([N+](=O)[O-])C(=O)C1 | CC(=O)OC1[CH-]C(=O)N([N+](=O)[O-])CC1 | 1445 |
| formyl | O=CC1CCN([N+](=O)[O-])C(=O)C1 | O=CC1[CH-]C(=O)N([N+](=O)[O-])CC1 | 1447 |
| methylthio | CSC1CCN([N+](=O)[O-])C(=O)C1 | CSC1[CH-]C(=O)N([N+](=O)[O-])CC1 | 1452 |
| acetyl | CC(=O)C1CCN([N+](=O)[O-])C(=O)C1 | CC(=O)C1[CH-]C(=O)N([N+](=O)[O-])CC1 | 1456 |
| carboxy | O=C(O)C1CCN([N+](=O)[O-])C(=O)C1 | O=C(O)C1[CH-]C(=O)N([N+](=O)[O-])CC1 | 1457 |
| methoxycarbonyl | COC(=O)C1CCN([N+](=O)[O-])C(=O)C1 | COC(=O)C1[CH-]C(=O)N([N+](=O)[O-])CC1 | 1462 |
| phenyl | O=C1CC(c2ccccc2)CCN1[N+](=O)[O-] | O=C1[CH-]C(c2ccccc2)CCN1[N+](=O)[O-] | 1468 |
| ethynyl | C#CC1CCN([N+](=O)[O-])C(=O)C1 | C#CC1[CH-]C(=O)N([N+](=O)[O-])CC1 | 1469 |
| aminomethyl | NCC1CCN([N+](=O)[O-])C(=O)C1 | NCC1[CH-]C(=O)N([N+](=O)[O-])CC1 | 1471 |
| vinyl | C=CC1CCN([N+](=O)[O-])C(=O)C1 | C=CC1[CH-]C(=O)N([N+](=O)[O-])CC1 | 1474 |
| benzyl | O=C1CC(Cc2ccccc2)CCN1[N+](=O)[O-] | O=C1[CH-]C(Cc2ccccc2)CCN1[N+](=O)[O-] | 1476 |
| dimethylamino | CN(C)C1CCN([N+](=O)[O-])C(=O)C1 | CN(C)C1[CH-]C(=O)N([N+](=O)[O-])CC1 | 1476 |
| amino | NC1CCN([N+](=O)[O-])C(=O)C1 | NC1[CH-]C(=O)N([N+](=O)[O-])CC1 | 1478 |
| cyclopropyl | O=C1CC(C2CC2)CCN1[N+](=O)[O-] | O=C1[CH-]C(C2CC2)CCN1[N+](=O)[O-] | 1482 |
| ethyl | CCC1CCN([N+](=O)[O-])C(=O)C1 | CCC1[CH-]C(=O)N([N+](=O)[O-])CC1 | 1483 |
| methyl | CC1CCN([N+](=O)[O-])C(=O)C1 | CC1[CH-]C(=O)N([N+](=O)[O-])CC1 | 1485 |